Geometry, computed (gas phase, Å, at the energy minimum)

41
C16H20ClNO3
H -2.4535 -1.5358 2.4429
C 1.4697 0.1950 -4.1472
H 0.0174 1.5713 -3.2478
H -2.4946 -3.4972 -1.1747
H 1.9134 1.0843 -4.5894
H -2.7889 0.2092 4.1390
C -1.9757 0.3033 3.4336
C -0.0898 1.4891 2.5470
C -0.7327 -0.6072 1.5733
H -2.3037 3.4765 6.0118
C 1.3558 0.6736 -1.8070
C -1.4907 -3.2353 -0.8607
H -1.0041 -4.0800 -0.3803
C -0.5072 -1.7208 0.6112
H -0.5200 3.2671 4.4140
C 2.5501 -0.6593 -3.4394
H -1.1007 -0.2391 -2.0801
H -3.0773 1.9112 5.4243
N -0.4860 -0.4791 -2.8486
H 3.2240 -0.3627 -1.3627
H 3.5440 -0.3097 -3.7100
C 0.1278 0.4961 1.6003
H 0.9617 -0.3528 -4.9398
O -1.6547 -2.1582 0.0748
C -1.2878 2.5026 4.4505
H 1.7837 -1.3780 -1.5254
O 0.5704 -2.1999 0.3544
O 0.5514 0.7385 -0.6926
C 2.3069 -0.5117 -1.9264
C -1.1270 1.4116 3.4812
C 1.2095 0.6605 0.5736
H 1.8915 -0.1885 0.5844
H -0.8932 -2.8970 -1.7037
H 1.7667 1.5818 0.7495
Cl 2.3478 2.2157 -1.9377
H 0.5570 2.3581 2.5507
H 2.4822 -1.7052 -3.7288
C -2.2758 2.6315 5.3407
H -1.0600 -0.5740 -3.6765
C 0.4802 0.5998 -3.0593
C -1.7878 -0.6857 2.4810

Structure: C=Cc1ccc(C(=O)OC)c(CO[C@@]2(Cl)CCC[C@H]2N)c1

44
C14H23BN2O4
H 0.8125 -2.0018 -1.4503
C -1.9240 -0.3910 -1.1131
H -5.4641 -1.4580 -2.2133
H -4.9275 0.9339 -1.8645
H 4.3502 -1.2300 2.3333
H 1.7198 2.6820 1.4517
C 3.8817 -1.8851 0.5565
O -3.5792 2.9869 -1.5428
C 0.1506 -0.7774 0.0497
C -3.4894 -2.1210 -1.6944
B -2.6452 2.1300 -1.0193
C -0.8468 0.7652 2.3689
N 1.1657 -1.4941 -0.6534
C 2.2768 -0.5818 -0.9854
H 2.9527 0.9632 0.4120
C -2.2088 -1.7417 -1.3051
H 3.6662 -2.1055 -1.5342
N 0.1666 1.2728 1.4525
O -0.6750 0.0490 -0.7793
C -4.1682 0.1804 -1.7070
H 1.4355 -0.3987 1.7193
H -1.4440 -2.4936 -1.1687
H 2.2148 -0.2636 -2.0294
H 4.7555 -2.5387 0.4982
H -1.5384 0.1100 1.8421
C 2.0404 0.6411 -0.0782
H 1.5531 1.7945 2.9806
H -0.9933 2.0509 0.1090
H 4.4282 -0.5963 -1.0575
H -1.4166 1.6023 2.7674
C -4.4726 -1.1622 -1.9024
H 3.0200 -2.4815 0.8647
H -3.7088 -3.1687 -1.8469
H -0.4922 -1.4560 0.6098
H -0.4022 0.2107 3.2076
C 0.9689 0.1852 0.9119
H -3.3732 3.8909 -1.2959
H 1.6319 1.4646 -0.6647
C 1.0032 2.2460 2.1424
C 3.6205 -1.2886 -0.8092
O -1.6416 2.6660 -0.2876
H 0.3711 3.0429 2.5291
O 4.1233 -0.8329 1.4915
C -2.8982 0.5996 -1.2958

Structure: CN(C)[C@@H]1C[C@@H](CCO)N[C@@H]1Oc1ccccc1B(O)O

44
C14H23BN2O4
C -2.8804 -0.4691 -0.5448
C 2.3617 -0.8600 0.7827
H 0.7100 0.1741 -1.7595
H -4.9004 -0.9882 -0.9839
H 2.0324 -1.4535 -1.1523
C 0.3712 2.8794 -1.3251
H 1.9427 3.7703 0.6334
C -3.8661 -1.1883 -1.2273
C 1.6499 -1.0983 2.1078
H -1.5400 1.1533 0.9530
C 2.4325 3.3756 -0.2703
N 1.6498 2.3229 -0.9004
H 3.4179 3.0068 0.0030
H -4.3325 -2.6686 -2.7137
C -1.2041 -1.6811 -1.8383
H 0.5502 3.6921 -2.0261
H 3.0766 1.0994 1.4781
H 2.5583 4.1948 -0.9757
C 1.2017 -2.5321 2.2738
H 0.7767 -0.4483 2.1934
H 0.7979 1.5391 0.8617
N 1.4779 -1.1754 -0.3545
C -2.2168 -2.3695 -2.4999
O 0.6825 -2.6658 3.5913
B -3.3153 0.6019 0.5162
C -3.5503 -2.1291 -2.1998
H 0.4453 -2.7708 1.5249
H 2.0528 -3.2070 2.1266
H -0.1733 -1.9097 -2.0538
H -1.9510 -3.1044 -3.2471
C 0.7418 0.0282 -0.6794
O -2.4410 1.3815 1.2077
C 2.7291 0.6100 0.5696
H -4.8086 1.4383 1.4027
H -0.2327 2.1246 -1.8243
C -1.5406 -0.7356 -0.8734
C 1.4365 1.2167 0.0219
O -0.5966 -0.0105 -0.1861
O -4.6525 0.7616 0.7411
H 2.3261 -0.8426 2.9261
H 0.2465 -3.5155 3.6594
H 3.2374 -1.5088 0.7308
H 3.5056 0.6903 -0.1940
H -0.2089 3.2710 -0.4756

Structure: CN(C)[C@@H]1C[C@@H](CCO)N[C@H]1Oc1ccccc1B(O)O

24
C8H11N3O2
C 1.6808 -1.0478 1.2507
H -0.9139 0.5595 2.7064
C 3.5859 0.0137 2.1605
C -1.0372 0.1746 -0.4669
H -2.6432 -1.2773 -2.2163
H 1.1698 -1.7933 0.6600
C -1.6945 0.3899 -2.8889
H -1.8683 1.1370 -3.6631
N 2.8497 0.9327 2.7792
N -2.8063 -0.5481 -2.8974
H -0.9908 -0.9645 1.7682
N 1.5252 0.8931 2.6559
H -0.7957 -0.1567 -3.1703
C 0.9528 -0.0561 1.9134
C -1.4482 1.1113 -1.5695
H 4.6524 0.1117 2.3079
O -0.7889 -0.9994 -0.6049
C 3.0501 -1.0095 1.3819
C -0.5445 0.0247 1.8384
H -2.3361 1.6548 -1.2420
H -0.6540 1.8553 -1.6701
H -3.6703 -0.0848 -2.6491
O -0.9662 0.8156 0.7103
H 3.6915 -1.7362 0.9057

Structure: NCCC(=O)OCc1cccnn1

18
C6H11N
C -0.7015 -0.7215 -0.3353
H 2.1449 1.9280 1.3011
C -1.7452 -1.6612 0.1932
H -2.4381 -1.2712 0.9240
H -2.1595 -2.3932 -0.4827
C 0.7311 1.2481 0.2518
N 1.1884 1.5866 1.3934
H -1.2699 1.3381 -0.4838
H 0.9410 1.9138 -1.7759
C 1.4969 1.3319 -1.0397
H -0.0373 -1.5279 1.6109
C -0.3066 -1.8217 0.6068
H -0.4283 -0.8574 -1.3732
H 0.2402 -2.6648 0.2138
H 2.4725 1.7895 -0.8900
H 1.6394 0.3353 -1.4582
H -1.0988 0.7466 1.1719
C -0.6690 0.7011 0.1718

Structure: CC(=N)CC1CC1

11
C4H5NO
H -0.8282 0.8761 1.0425
C 0.1794 -0.0740 -0.6134
H 0.5507 -1.0593 -0.9044
H -0.5470 0.2084 -1.3790
N -2.4448 -1.8183 0.8112
O 1.6876 1.5618 0.2658
C 1.3256 0.8964 -0.6729
H 0.2745 -0.3910 1.5200
C -0.4614 -0.1113 0.7686
C -1.5713 -1.0611 0.8099
H 1.8349 0.9723 -1.6483

Structure: N#CCCC=O